Conformers (computed, isolated molecules, atoms numbered as in the SMILES, hydrogens last, ±0.004 eV)

**CC[C@H](Cl)c1ccc(N)cc1**

| conformer | shape | relative energy (eV) |
| --- | --- | --- |
| 1 | C1-C2-C3-Cl4 -175°; C2-C3-C5-C6 -121°; C7-C8-N9-H20 -27° | 0.000 |
| 2 | C1-C2-C3-Cl4 -63°; C2-C3-C5-C6 59°; C7-C8-N9-H20 156° | 0.010 |
| 3 | C1-C2-C3-Cl4 65°; C2-C3-C5-C6 -93°; C7-C8-N9-H20 -156° | 0.040 |
| 4 | C1-C2-C3-Cl4 66°; C2-C3-C5-C6 90°; C7-C8-N9-H20 -26° | 0.043 |

**CC[C@H](S)Cl**

| conformer | shape | relative energy (eV) |
| --- | --- | --- |
| 1 | C1-C2-C3-S4 -174°; C2-C3-S4-H12 178° | 0.000 |
| 2 | C1-C2-C3-S4 -173°; C2-C3-S4-H12 -54° | 0.004 |
| 3 | C1-C2-C3-S4 -64°; C2-C3-S4-H12 -56° | 0.012 |
| 4 | C1-C2-C3-S4 -63°; C2-C3-S4-H12 180° | 0.015 |
| 5 | C1-C2-C3-S4 62°; C2-C3-S4-H12 -62° | 0.022 |

**CCC[C@H](Cl)C1CCC1**

| conformer | shape | relative energy (eV) |
| --- | --- | --- |
| 1 | C1-C2-C3-C4 -178°; C2-C3-C4-Cl5 -63°; C3-C4-C6-C7 -172° | 0.000 |
| 2 | C1-C2-C3-C4 -59°; C2-C3-C4-Cl5 -59°; C3-C4-C6-C7 -173° | 0.008 |
| 3 | C1-C2-C3-C4 -175°; C2-C3-C4-Cl5 67°; C3-C4-C6-C7 -169° | 0.024 |
| 4 | C1-C2-C3-C4 -177°; C2-C3-C4-Cl5 -64°; C3-C4-C6-C7 174° | 0.029 |
| 5 | C1-C2-C3-C4 -58°; C2-C3-C4-Cl5 -60°; C3-C4-C6-C7 -74° | 0.055 |